Distorted molecules, calculated forces (eV/Å, ±0.009) and positions (Å). Atoms in the order of the SMILES, hydrogens last

C=CCC(=C)CO/C=C\CF

Energy above the relaxed shape: 0.687 eV

atom Fx Fy Fz x y z
C1 -0.014 0.018 0.020 2.953 0.501 -0.133
C2 -0.010 -0.009 0.006 2.424 -0.714 -0.261
C3 -0.007 0.014 -0.020 1.122 -1.136 0.359
C4 -0.006 -0.039 -0.015 0.082 -1.444 -0.687
C5 0.031 0.008 0.030 -0.419 -2.666 -0.878
C6 0.261 0.157 -0.139 -0.367 -0.290 -1.537
O7 -1.707 -1.354 0.288 -0.778 0.826 -0.743
C8 5.391 9.050 4.222 -1.949 0.487 -0.020
C9 -0.501 -2.634 -2.222 -2.199 1.352 1.061
C10 0.251 -0.184 -0.283 -1.366 2.492 1.524
F11 -0.062 -0.024 -0.052 -0.825 2.209 2.783
H12 0.014 0.005 -0.010 3.890 0.759 -0.602
H13 0.002 -0.010 -0.008 2.458 1.266 0.453
H14 0.001 0.001 -0.002 2.935 -1.461 -0.858
H15 0.006 -0.023 0.013 1.272 -2.024 0.974
H16 -0.004 -0.003 -0.011 0.758 -0.338 1.009
H17 -0.013 0.007 -0.006 -0.083 -3.509 -0.289
H18 -0.004 -0.006 -0.007 -1.169 -2.852 -1.635
H19 0.038 -0.023 -0.042 -1.181 -0.595 -2.199
H20 0.025 -0.057 -0.049 0.457 0.092 -2.136
H21 -3.545 -5.006 -1.937 -2.489 -0.252 -0.291
H22 -0.073 0.151 0.217 -3.107 1.121 1.596
H23 -0.020 0.001 0.027 -0.537 2.673 0.843
H24 -0.053 -0.041 -0.020 -1.953 3.402 1.637

COC(=O)c1cc(=O)cco1

Energy above the relaxed shape: 0.320 eV

atom Fx Fy Fz x y z
C1 -1.843 -0.203 -3.330 -3.062 -1.125 -0.681
O2 -0.142 -0.251 0.374 -1.676 -0.918 -0.606
C3 2.366 -0.221 -0.617 -1.374 0.168 0.091
O4 -0.911 0.640 0.557 -2.122 0.952 0.565
C5 0.291 1.583 1.456 0.137 0.281 0.142
C6 -0.357 -0.369 -0.516 1.046 -0.577 -0.324
C7 -0.043 -0.263 -0.032 2.480 -0.358 -0.167
O8 -0.195 0.482 0.252 3.313 -1.130 -0.637
C9 0.653 0.294 0.265 2.776 0.845 0.599
C10 0.306 -1.068 -1.509 1.810 1.639 1.109
O11 -1.445 -0.608 -0.179 0.518 1.408 0.862
H12 0.056 -0.122 0.844 -3.576 -1.174 0.250
H13 0.729 -1.109 0.902 -3.551 -0.280 -1.286
H14 0.260 1.125 0.984 -3.213 -2.071 -1.290
H15 0.164 -0.276 -0.076 0.675 -1.418 -0.879
H16 -0.043 -0.023 0.148 3.816 1.110 0.730
H17 0.152 0.390 0.476 1.954 2.571 1.599